Electron affinities of radicals, calculated (gas phase, 298.15 K, from a machine-learned potential, ±0.5 kcal/mol):

| radical | anion | electron affinity (kcal/mol) |
| --- | --- | --- |
| C[C](C)C(=O)C1CC1 | C[C-](C)C(=O)C1CC1 | 33.6 |
| CN(C)C(=O)[C]1CC1 | CN(C)C(=O)[C-]1CC1 | 34.2 |
| CC(C)(C)C(=O)[C]1CC1 | CC(C)(C)C(=O)[C-]1CC1 | 40.3 |
| CC(C)C(=O)[C]1CC1 | CC(C)C(=O)[C-]1CC1 | 40.4 |
| C[Si](C)(C)C(=O)[C]1CC1 | C[Si](C)(C)C(=O)[C-]1CC1 | 44.9 |
| CSC(=O)[C]1CC1 | CSC(=O)[C-]1CC1 | 45.3 |
| CP(C)C(=O)[C]1CC1 | CP(C)C(=O)[C-]1CC1 | 46.9 |
| CC(=O)OC(=O)[C]1CC1 | CC(=O)OC(=O)[C-]1CC1 | 53.1 |
| [CH2]C(=O)OC(=O)C1CC1 | [CH2-]C(=O)OC(=O)C1CC1 | 56.8 |
| [CH2]S(=O)(=O)C(=O)C1CC1 | [CH2-]S(=O)(=O)C(=O)C1CC1 | 59.8 |
| CS(=O)(=O)C(=O)[C]1CC1 | CS(=O)(=O)C(=O)[C-]1CC1 | 62.8 |